**Computed conformers (isolated molecules, atoms numbered as in the SMILES, hydrogens last, machine-learned potential, ±0.1 kcal/mol)**

**CN(C)c1ccc(Oc2ccccc2)[nH]1**

conformer: shape | relative energy (kcal/mol)
1: C1-N2-C4-C5 10°; C6-C7-O8-C9 98°; C7-O8-C9-C10 174° | 0.00
2: C1-N2-C4-C5 -114°; C6-C7-O8-C9 -101°; C7-O8-C9-C10 6° | 0.10
3: C1-N2-C4-C5 -11°; C6-C7-O8-C9 5°; C7-O8-C9-C10 88° | 1.76

**c1nnc2c(n1)O[C@H]1CCSCC[C@H]21**

1: differs in other angles | 0.00
2: differs in other angles | 0.24
3: differs in other angles | 5.65

**COc1ccc(CN(C=O)CC(F)F)cc1**

1: C1-O2-C3-C4 1°; C5-C6-C7-N8 -118°; C6-C7-N8-C9 -119°; C7-N8-C9-O10 -177°; C7-N8-C11-C12 95° | 0.00
2: C1-O2-C3-C4 -179°; C5-C6-C7-N8 -54°; C6-C7-N8-C9 121°; C7-N8-C9-O10 177°; C7-N8-C11-C12 -94° | 0.01
3: C1-O2-C3-C4 179°; C5-C6-C7-N8 -113°; C6-C7-N8-C9 -103°; C7-N8-C9-O10 0°; C7-N8-C11-C12 -86° | 0.92
4: C1-O2-C3-C4 1°; C5-C6-C7-N8 -112°; C6-C7-N8-C9 -106°; C7-N8-C9-O10 0°; C7-N8-C11-C12 -87° | 0.95

**C[C@H](C[Si](C)(C)C)OC(=O)CC(F)F**

1: C1-C2-C3-Si4 -175°; C2-C3-Si4-C5 83°; C1-C2-O8-C9 -84°; C2-O8-C9-O10 0°; O8-C9-C11-C12 130° | 0.00
2: C1-C2-C3-Si4 67°; C2-C3-Si4-C5 158°; C1-C2-O8-C9 -156°; C2-O8-C9-O10 2°; O8-C9-C11-C12 -147° | 0.62
3: C1-C2-C3-Si4 -174°; C2-C3-Si4-C5 -40°; C1-C2-O8-C9 -82°; C2-O8-C9-O10 -1°; O8-C9-C11-C12 -39° | 0.69
4: C1-C2-C3-Si4 64°; C2-C3-Si4-C5 40°; C1-C2-O8-C9 -82°; C2-O8-C9-O10 0°; O8-C9-C11-C12 -147° | 0.94
5: C1-C2-C3-Si4 77°; C2-C3-Si4-C5 -63°; C1-C2-O8-C9 -82°; C2-O8-C9-O10 -1°; O8-C9-C11-C12 148° | 1.26